Relaxed molecules: calculated positions (Å); atoms in the order of the SMILES, hydrogens last

COC(CC(=O)O)(CS(C)(=O)=O)OC:

C1: at (-1.652, -0.623, -2.163)
O2: at (-0.331, -0.196, -1.867)
C3: at (0.015, -0.133, -0.507)
C4: at (1.444, 0.396, -0.508)
C5: at (1.597, 1.846, -0.877)
O6: at (0.729, 2.626, -1.168)
O7: at (2.900, 2.189, -0.851)
C8: at (-0.997, 0.710, 0.268)
S9: at (-0.656, 1.097, 1.973)
C10: at (-0.863, -0.410, 2.865)
O11: at (0.716, 1.501, 2.100)
O12: at (-1.700, 1.990, 2.383)
O13: at (-0.052, -1.410, 0.096)
C14: at (0.779, -2.407, -0.484)
H15: at (-1.652, -0.893, -3.214)
H16: at (-1.931, -1.493, -1.567)
H17: at (-2.374, 0.178, -2.005)
H18: at (1.899, 0.258, 0.470)
H19: at (2.017, -0.179, -1.235)
H20: at (2.936, 3.128, -1.074)
H21: at (-1.967, 0.216, 0.268)
H22: at (-1.086, 1.691, -0.197)
H23: at (-1.884, -0.759, 2.739)
H24: at (-0.149, -1.143, 2.506)
H25: at (-0.677, -0.148, 3.905)
H26: at (1.827, -2.254, -0.224)
H27: at (0.672, -2.426, -1.567)
H28: at (0.446, -3.354, -0.069)

CC(C)(C)C#CCCCl:

C1: at (0.707, 0.810, 1.948)
C2: at (-0.552, 0.323, 1.224)
C3: at (-1.618, 1.422, 1.250)
C4: at (-1.088, -0.934, 1.914)
C5: at (-0.220, 0.008, -0.173)
C6: at (0.026, -0.243, -1.328)
C7: at (0.372, -0.557, -2.714)
C8: at (1.857, -0.863, -2.834)
Cl9: at (2.274, -1.248, -4.526)
H10: at (0.464, 1.056, 2.982)
H11: at (1.109, 1.700, 1.466)
H12: at (1.477, 0.040, 1.946)
H13: at (-1.873, 1.665, 2.283)
H14: at (-1.254, 2.324, 0.761)
H15: at (-2.521, 1.094, 0.737)
H16: at (-1.984, -1.296, 1.412)
H17: at (-0.343, -1.728, 1.901)
H18: at (-1.339, -0.709, 2.951)
H19: at (-0.202, -1.416, -3.061)
H20: at (0.122, 0.282, -3.364)
H21: at (2.131, -1.723, -2.232)
H22: at (2.459, -0.010, -2.541)